# Computed proton affinities of CP(C)CC(C=O)C=O (isolated molecules, 298.15 K, machine-learned potential, ±2 kJ/mol)

ion formed           atom  proton affinity (kJ/mol)
C[PH+](C)CC(C=O)C=O  P     952.8
CP(C)CC(C=O)C=[OH+]  O     833.2